**Calculated geometry (isolated molecules, Å, at the energy minimum)**

**O=CN(CBr)CC(F)F, C4H6BrF2NO**

Rotational constants (GHz): 1.576, 0.566, 0.469

15
O=CN(CBr)CC(F)F
O -0.274 -2.165 -1.189
C -0.944 0.090 0.238
H 1.296 1.566 0.264
N 0.282 -0.064 -0.519
C 0.470 -1.213 -1.238
C 1.159 1.032 -0.668
H -1.734 -0.480 -0.245
H 1.380 -1.186 -1.853
H 2.108 0.710 -1.080
F -1.927 -0.237 2.328
Br 0.475 2.392 -1.932
F 0.193 0.304 2.280
H -1.220 1.143 0.270
H -0.494 -1.471 1.697
C -0.772 -0.420 1.647

**O=CN(CBr)CC1CC1, C6H10BrNO**

Rotational constants (GHz): 1.175, 0.829, 0.531

19
O=CN(CBr)CC1CC1
H -0.340 1.281 1.387
C 0.348 1.988 -1.480
Br -1.954 -2.272 -0.460
O -0.419 -0.023 3.293
C -0.155 -1.869 0.296
H -1.345 0.619 0.093
C 0.482 0.556 -1.912
H -0.426 0.024 -2.161
N -0.152 -0.740 1.134
H 1.123 2.681 -1.767
H 1.708 0.926 -0.104
H 1.348 0.284 -2.496
C -0.280 -0.914 2.489
C 0.690 0.933 -0.468
H -0.646 2.407 -1.441
H 0.465 -1.728 -0.579
H -0.214 -1.974 2.779
C -0.353 0.583 0.553
H 0.120 -2.762 0.844